# Conformers (computed, gas phase, atoms numbered as in the SMILES, hydrogens last, ±0.4 kJ/mol)

## C=C[C@@H](C[C@H](C=C)[S@@](C)=O)[S@](C)=O

| conformer | shape | energy above the lowest (kJ/mol) |
| --- | --- | --- |
| 1 | C1-C2-C3-C4 -6°; C2-C3-C4-C5 -77°; C3-C4-C5-C6 -77°; C4-C5-C6-C7 126°; C4-C5-S8-C9 -167° | 0.00 |
| 2 | C1-C2-C3-C4 119°; C2-C3-C4-C5 -177°; C3-C4-C5-C6 -166°; C4-C5-C6-C7 122°; C4-C5-S8-C9 -168° | 2.88 |
| 3 | C1-C2-C3-C4 120°; C2-C3-C4-C5 -174°; C3-C4-C5-C6 -163°; C4-C5-C6-C7 -37°; C4-C5-S8-C9 -174° | 6.15 |
| 4 | C1-C2-C3-C4 118°; C2-C3-C4-C5 -67°; C3-C4-C5-C6 -77°; C4-C5-C6-C7 -6°; C4-C5-S8-C9 66° | 7.82 |
| 5 | C1-C2-C3-C4 140°; C2-C3-C4-C5 -158°; C3-C4-C5-C6 -161°; C4-C5-C6-C7 120°; C4-C5-S8-C9 -164° | 8.05 |

## C=C[C@H](C[C@H](C=C)[S@@](C)=O)[S@@](C)=O

| conformer | shape | energy above the lowest (kJ/mol) |
| --- | --- | --- |
| 1 | C1-C2-C3-C4 9°; C2-C3-C4-C5 177°; C3-C4-C5-C6 -75°; C4-C5-C6-C7 114°; C4-C5-S8-C9 -166° | 0.00 |
| 2 | C1-C2-C3-C4 -116°; C2-C3-C4-C5 64°; C3-C4-C5-C6 -163°; C4-C5-C6-C7 126°; C4-C5-S8-C9 -166° | 1.95 |
| 3 | C1-C2-C3-C4 -114°; C2-C3-C4-C5 65°; C3-C4-C5-C6 -163°; C4-C5-C6-C7 -28°; C4-C5-S8-C9 -175° | 4.82 |
| 4 | C1-C2-C3-C4 8°; C2-C3-C4-C5 179°; C3-C4-C5-C6 -65°; C4-C5-C6-C7 -59°; C4-C5-S8-C9 -169° | 7.31 |
| 5 | C1-C2-C3-C4 -119°; C2-C3-C4-C5 180°; C3-C4-C5-C6 -57°; C4-C5-C6-C7 125°; C4-C5-S8-C9 -163° | 9.11 |

## CC(C)(CN)c1n[nH]c(CNc2nnns2)c1Cl

| conformer | shape | energy above the lowest (kJ/mol) |
| --- | --- | --- |
| 1 | C1-C2-C4-N5 -176°; C2-C4-N5-H27 165°; C1-C2-C6-N7 -115°; N8-C9-C10-N11 78°; C9-C10-N11-C12 -72° | 0.00 |
| 2 | C1-C2-C4-N5 -57°; C2-C4-N5-H27 59°; C1-C2-C6-N7 124°; N8-C9-C10-N11 -78°; C9-C10-N11-C12 72°; hydrogen bond N8-H···N13 2.29 Å | 1.16 |
| 3 | C1-C2-C4-N5 -63°; C2-C4-N5-H27 -62°; C1-C2-C6-N7 -3°; N8-C9-C10-N11 -76°; C9-C10-N11-C12 72°; hydrogen bond N8-H···N13 2.27 Å | 5.67 |
| 4 | C1-C2-C4-N5 -56°; C2-C4-N5-H27 81°; C1-C2-C6-N7 124°; N8-C9-C10-N11 -79°; C9-C10-N11-C12 72° | 7.15 |
| 5 | C1-C2-C4-N5 -178°; C2-C4-N5-H27 -73°; C1-C2-C6-N7 27°; N8-C9-C10-N11 78°; C9-C10-N11-C12 -72° | 10.09 |

## O=S(=O)(N[C@@H]1CCCCS1)[C@@]12CC[C@@H](B(O)O)C[C@@H]1[C@@H](Br)C2

| conformer | shape | energy above the lowest (kJ/mol) |
| --- | --- | --- |
| 1 | O1-S2-N4-C5 142°; S2-N4-C5-C6 -94°; O1-S2-C11-C12 -71°; C13-C14-B15-O16 -31°; C14-B15-O16-H38 -177° | 0.00 |
| 2 | O1-S2-N4-C5 15°; S2-N4-C5-C6 -87°; O1-S2-C11-C12 -174°; C13-C14-B15-O16 143°; C14-B15-O16-H38 179° | 0.60 |
| 3 | O1-S2-N4-C5 -143°; S2-N4-C5-C6 -137°; O1-S2-C11-C12 -46°; C13-C14-B15-O16 52°; C14-B15-O16-H38 179° | 7.54 |
| 4 | O1-S2-N4-C5 17°; S2-N4-C5-C6 -87°; O1-S2-C11-C12 -67°; C13-C14-B15-O16 163°; C14-B15-O16-H38 178° | 10.72 |
| 5 | O1-S2-N4-C5 -178°; S2-N4-C5-C6 152°; O1-S2-C11-C12 65°; C13-C14-B15-O16 -162°; C14-B15-O16-H38 2° | 14.80 |